Enthalpies of isomers (calculated, isolated molecules, 298.15 K, ±0.6 kcal/mol):

**C9H11F3O2Si**

isomer: relative enthalpy (kcal/mol)
FC(F)(F)O[SiH2]OCCc1ccccc1: 0.0
CO[SiH2]OCc1ccc(C(F)(F)F)cc1: 14.1
Cc1ccc([SiH2]OCOC(F)(F)F)cc1: 31.8
FC(F)(F)OCO[SiH2]Cc1ccccc1: 31.9

**C11H12**

C#CCCc1ccc(C)cc1: 0.0
C#CC[C@@H](C)c1ccccc1: 1.2
C#CCCCc1ccccc1: 1.4